Conformers, calculated (gas phase, atoms numbered as in the SMILES, hydrogens last, ±0.1 kcal/mol)

**c1cnc(COc2ccnnn2)cn1**

| conformer | shape | ΔE (kcal/mol) |
| --- | --- | --- |
| 1 | N3-C4-C5-O6 75°; C4-C5-O6-C7 79°; C5-O6-C7-C8 -177° | 0.00 |
| 2 | N3-C4-C5-O6 72°; C4-C5-O6-C7 78°; C5-O6-C7-C8 -176° | 0.01 |
| 3 | N3-C4-C5-O6 171°; C4-C5-O6-C7 -78°; C5-O6-C7-C8 -178° | 0.29 |
| 4 | N3-C4-C5-O6 -98°; C4-C5-O6-C7 -178°; C5-O6-C7-C8 -180° | 0.78 |

**c1cnc(COc2nccnn2)cn1**

| conformer | shape | ΔE (kcal/mol) |
| --- | --- | --- |
| 1 | N3-C4-C5-O6 178°; C4-C5-O6-C7 180°; C5-O6-C7-N8 180° | 0.00 |
| 2 | N3-C4-C5-O6 -168°; C4-C5-O6-C7 76°; C5-O6-C7-N8 -178° | 0.19 |
| 3 | N3-C4-C5-O6 73°; C4-C5-O6-C7 79°; C5-O6-C7-N8 -180° | 0.53 |
| 4 | N3-C4-C5-O6 167°; C4-C5-O6-C7 -76°; C5-O6-C7-N8 -1° | 0.88 |
| 5 | N3-C4-C5-O6 70°; C4-C5-O6-C7 78°; C5-O6-C7-N8 1° | 1.92 |

**c1cnc(COc2nnon2)cn1**

| conformer | shape | ΔE (kcal/mol) |
| --- | --- | --- |
| 1 | N3-C4-C5-O6 -71°; C4-C5-O6-C7 -76°; C5-O6-C7-N8 177° | 0.00 |
| 2 | N3-C4-C5-O6 126°; C4-C5-O6-C7 179°; C5-O6-C7-N8 179° | 0.23 |
| 3 | N3-C4-C5-O6 178°; C4-C5-O6-C7 179°; C5-O6-C7-N8 0° | 1.17 |
| 4 | N3-C4-C5-O6 73°; C4-C5-O6-C7 75°; C5-O6-C7-N8 11° | 1.49 |
| 5 | N3-C4-C5-O6 31°; C4-C5-O6-C7 63°; C5-O6-C7-N8 8° | 2.12 |

**c1cnc(CS[C@@]23CCCC[C@@H]2CNCC3)cn1**

| conformer | shape | ΔE (kcal/mol) |
| --- | --- | --- |
| 1 | N3-C4-C5-S6 117°; C4-C5-S6-C7 -64°; C5-S6-C7-C8 -45°; S6 on C7 equatorial; C16 on C7 axial; C13 on C12 equatorial; S6 on C7 axial; C8 on C7 equatorial; C11 on C12 axial | 0.00 |
| 2 | N3-C4-C5-S6 117°; C4-C5-S6-C7 -64°; C5-S6-C7-C8 81°; S6 on C7 equatorial; C16 on C7 axial; C13 on C12 equatorial; S6 on C7 axial; C8 on C7 equatorial; C11 on C12 axial | 0.09 |
| 3 | N3-C4-C5-S6 115°; C4-C5-S6-C7 -66°; C5-S6-C7-C8 -160°; S6 on C7 axial; C16 on C7 equatorial; C13 on C12 axial; S6 on C7 equatorial; C8 on C7 axial; C11 on C12 equatorial | 0.62 |
| 4 | N3-C4-C5-S6 109°; C4-C5-S6-C7 167°; C5-S6-C7-C8 -72°; S6 on C7 equatorial; C16 on C7 axial; C13 on C12 equatorial; S6 on C7 axial; C8 on C7 equatorial; C11 on C12 axial | 1.49 |
| 5 | N3-C4-C5-S6 64°; C4-C5-S6-C7 67°; C5-S6-C7-C8 -81°; S6 on C7 equatorial; C16 on C7 axial; C13 on C12 equatorial; S6 on C7 axial; C8 on C7 equatorial; C11 on C12 axial | 1.77 |

**c1cnc(CS[C@@H]2CCCc3nncnc32)nc1**

| conformer | shape | ΔE (kcal/mol) |
| --- | --- | --- |
| 1 | N3-C4-C5-S6 84°; C4-C5-S6-C7 67°; C5-S6-C7-C8 58° | 0.00 |
| 2 | N3-C4-C5-S6 100°; C4-C5-S6-C7 -61°; C5-S6-C7-C8 -125° | 0.98 |
| 3 | N3-C4-C5-S6 -84°; C4-C5-S6-C7 75°; C5-S6-C7-C8 -151° | 1.10 |
| 4 | N3-C4-C5-S6 87°; C4-C5-S6-C7 67°; C5-S6-C7-C8 -108° | 1.70 |

**c1cnc(/N=N/[C@@]23NC[C@@H]2CON3)nn1**

| conformer | shape | ΔE (kcal/mol) |
| --- | --- | --- |
| 1 | N3-C4-N5-N6 -127°; N5-N6-C7-N8 19° | 0.00 |
| 2 | N3-C4-N5-N6 -52°; N5-N6-C7-N8 19° | 0.59 |
| 3 | N3-C4-N5-N6 47°; N5-N6-C7-N8 -154° | 0.64 |
| 4 | N3-C4-N5-N6 133°; N5-N6-C7-N8 -2° | 1.22 |
| 5 | N3-C4-N5-N6 44°; N5-N6-C7-N8 -116° | 2.66 |